## Reaction thermochemistry (computed, gas phase, 298.15 K, from a machine-learned potential, ±2 kJ/mol)

| reaction | ΔH (kJ/mol) | ΔG (kJ/mol) |
| --- | --- | --- |
| CC(C=O)CCS + hydrogen ([H][H]) → CC(CO)CCS | -67.1 | -27.6 |
| CC(C=O)CCS + chlorine (ClCl) → O=CC(CCl)CCS + hydrogen chloride (Cl) | -115.0 | -112.2 |
| CC(C=O)CCS + methane (C) → propanal (CCC=O) + CCCS | 16.1 | 5.7 |
| CC(C=O)CCS + water (O) → CC(CCS)C(O)O | -24.1 | 24.3 |
| CC(C=O)CCS + hydrogen peroxide (OO) → CC(CCS)C(=O)O + water (O) | -370.3 | -364.3 |
| CC(C=O)CCS + methanol (CO) → COC(O)C(C)CCS | -45.0 | 9.4 |
| CC(C=O)CCS + hydroxylamine (NO) → CC(C=NO)CCS + water (O) | -56.1 | -49.0 |
| CC(C=O)CCS + hydrogen cyanide (C#N) → CC(CCS)C(O)C#N | -54.5 | -7.2 |